**Calculated conformers (gas phase, atoms numbered as in the SMILES, hydrogens last, machine-learned potential, ±0.1 kcal/mol)**

**Nc1nc(NO)c(Cl)c(NC(=O)[C@@H]2CC[C@@H]3CCCCO[C@H]3C2)n1**

| conformer | shape | ΔE (kcal/mol) |
| --- | --- | --- |
| 1 | H25-N1-C2-N3 17°; N3-C4-N5-O6 17°; C4-N5-O6-H28 -10°; C7-C9-N10-C11 176°; C9-N10-C11-O12 172°; hydrogen bond N1-H···O21 2.06 Å; hydrogen bond O6-H···N3 1.93 Å | 0.00 |
| 2 | H25-N1-C2-N3 -173°; N3-C4-N5-O6 -17°; C4-N5-O6-H28 11°; C7-C9-N10-C11 171°; C9-N10-C11-O12 169°; hydrogen bond N1-H···O21 2.05 Å; hydrogen bond O6-H···N3 1.92 Å | 0.19 |
| 3 | H25-N1-C2-N3 15°; N3-C4-N5-O6 132°; C4-N5-O6-H28 113°; C7-C9-N10-C11 179°; C9-N10-C11-O12 176°; hydrogen bond N1-H···O21 2.05 Å | 1.86 |
| 4 | H25-N1-C2-N3 19°; N3-C4-N5-O6 16°; C4-N5-O6-H28 -10°; C7-C9-N10-C11 -55°; C9-N10-C11-O12 6°; hydrogen bond O6-H···N3 1.94 Å | 5.36 |
| 5 | H25-N1-C2-N3 -167°; N3-C4-N5-O6 -17°; C4-N5-O6-H28 10°; C7-C9-N10-C11 169°; C9-N10-C11-O12 1°; hydrogen bond O6-H···N3 1.92 Å | 5.78 |

**Nc1nc(NO)c(Cl)c(NC(=O)[C@@H]2CC[C@H]3CCCCO[C@@H]3C2)n1**

| conformer | shape | ΔE (kcal/mol) |
| --- | --- | --- |
| 1 | H25-N1-C2-N3 163°; N3-C4-N5-O6 17°; C4-N5-O6-H28 -11°; C7-C9-N10-C11 168°; C9-N10-C11-O12 179°; C11 on C13 equatorial; C17 on C16 equatorial; O21 on C22 equatorial; hydrogen bond O6-H···N3 1.94 Å | 0.00 |
| 2 | H25-N1-C2-N3 161°; N3-C4-N5-O6 -131°; C4-N5-O6-H28 -114°; C7-C9-N10-C11 168°; C9-N10-C11-O12 178°; C11 on C13 equatorial; C17 on C16 equatorial; O21 on C22 equatorial | 2.27 |
| 3 | H25-N1-C2-N3 167°; N3-C4-N5-O6 132°; C4-N5-O6-H28 113°; C7-C9-N10-C11 -170°; C9-N10-C11-O12 180°; C11 on C13 equatorial; C17 on C16 equatorial; O21 on C22 equatorial | 2.40 |
| 4 | H25-N1-C2-N3 166°; N3-C4-N5-O6 -16°; C4-N5-O6-H28 12°; C7-C9-N10-C11 55°; C9-N10-C11-O12 -6°; C11 on C13 equatorial; C17 on C16 equatorial; O21 on C22 equatorial; hydrogen bond O6-H···N3 1.94 Å | 3.05 |
| 5 | H25-N1-C2-N3 -163°; N3-C4-N5-O6 16°; C4-N5-O6-H28 -10°; C7-C9-N10-C11 57°; C9-N10-C11-O12 -6°; C11 on C13 equatorial; C17 on C16 equatorial; O21 on C22 equatorial; hydrogen bond O6-H···N3 1.94 Å | 3.62 |

**Nc1nc(NS(=O)(=O)c2nc(NCCO)n[nH]2)sc1F**

| conformer | shape | ΔE (kcal/mol) |
| --- | --- | --- |
| 1 | H21-N1-C2-N3 -159°; N3-C4-N5-S6 -143°; C4-N5-S6-O7 174°; N5-S6-C9-N10 60°; N10-C11-N12-C13 -160°; hydrogen bond O15-H···N16 1.96 Å | 0.00 |
| 2 | H21-N1-C2-N3 -30°; N3-C4-N5-S6 -142°; C4-N5-S6-O7 174°; N5-S6-C9-N10 60°; N10-C11-N12-C13 -22° | 0.05 |
| 3 | H21-N1-C2-N3 -161°; N3-C4-N5-S6 138°; C4-N5-S6-O7 48°; N5-S6-C9-N10 63°; N10-C11-N12-C13 161°; hydrogen bond O15-H···N16 1.96 Å | 0.77 |
| 4 | H21-N1-C2-N3 -33°; N3-C4-N5-S6 137°; C4-N5-S6-O7 -177°; N5-S6-C9-N10 63°; N10-C11-N12-C13 24° | 0.79 |
| 5 | H21-N1-C2-N3 32°; N3-C4-N5-S6 -131°; C4-N5-S6-O7 17°; N5-S6-C9-N10 63°; N10-C11-N12-C13 164° | 2.32 |

**Nc1nc(O)cnc1/C=C(\C(=O)O)c1ncon1**

| conformer | shape | ΔE (kcal/mol) |
| --- | --- | --- |
| 1 | H19-N1-C2-N3 -15°; N3-C4-O5-H21 0°; N7-C8-C9-C10 21°; C9-C10-C11-O12 74°; C10-C11-O13-H24 -178° | 0.00 |
| 2 | H19-N1-C2-N3 14°; N3-C4-O5-H21 0°; N7-C8-C9-C10 -27°; C9-C10-C11-O12 -63°; C10-C11-O13-H24 177° | 1.26 |
| 3 | H19-N1-C2-N3 158°; N3-C4-O5-H21 0°; N7-C8-C9-C10 142°; C9-C10-C11-O12 129°; C10-C11-O13-H24 177° | 1.49 |
| 4 | H19-N1-C2-N3 -161°; N3-C4-O5-H21 0°; N7-C8-C9-C10 -15°; C9-C10-C11-O12 112°; C10-C11-O13-H24 -180° | 1.88 |